# Electron affinities of radicals, computed (isolated molecules, 298.15 K, machine-learned potential, ±0.5 kcal/mol)

| radical | anion | electron affinity (kcal/mol) |
| --- | --- | --- |
| COc1cc(C[O])no1 | COc1cc(C[O-])no1 | 53.1 |
| [CH2]C(=O)COC=CC#N | [CH2-]C(=O)COC=CC#N | 60.2 |
| CC(=O)[CH]OC=CC#N | CC(=O)[CH-]OC=CC#N | 54.6 |
| CN=NCB([O])O | CN=NCB([O-])O | 73.4 |
| [NH]C(=S)CCCl | [NH-]C(=S)CCCl | 72.1 |